# Proton affinities (computed, gas phase, 298.15 K, ±2 kJ/mol)

## CCC1CCN(CC)C(=O)C1

{"ion_formed": "CCC1CCN(CC)C(=[OH+])C1", "atom": "O", "proton_affinity_kj_per_mol": 941.1}

## CCC1CCN(Cc2ccccc2)C(=O)C1

{"ion_formed": "CCC1CCN(Cc2ccccc2)C(=[OH+])C1", "atom": "O", "proton_affinity_kj_per_mol": 940.5}

## CCC1CCN(Cl)C(=O)C1

{"ion_formed": "CCC1CCN(Cl)C(=[OH+])C1", "atom": "O", "proton_affinity_kj_per_mol": 897.7}

## CCC1CCN(F)C(=O)C1

{"ion_formed": "CCC1CCN(F)C(=[OH+])C1", "atom": "O", "proton_affinity_kj_per_mol": 886.6}